**Conformers, computed (gas phase, atoms numbered as in the SMILES, hydrogens last, ±0.4 kJ/mol)**

**C(=C/c1ccc2c(c1)CCCC2)/NC1CCC1**

conformer: shape, ΔE (kJ/mol)
1: C1-C2-C3-C4 137°; C2-C1-N13-C14 148°; C1-N13-C14-C15 -85°, 0.0
2: C1-C2-C3-C4 32°; C2-C1-N13-C14 154°; C1-N13-C14-C15 76°, 1.8
3: C1-C2-C3-C4 -143°; C2-C1-N13-C14 148°; C1-N13-C14-C15 -170°, 3.2
4: C1-C2-C3-C4 139°; C2-C1-N13-C14 153°; C1-N13-C14-C15 57°, 4.0
5: C1-C2-C3-C4 -45°; C2-C1-N13-C14 151°; C1-N13-C14-C15 167°, 4.5

**C(=C\c1ccc2ccccc2c1)/c1ccccc1**

1: C1-C2-C3-C4 0°; C2-C1-C13-C14 180°, 0.0
2: C1-C2-C3-C4 158°; C2-C1-C13-C14 166°, 3.3
3: C1-C2-C3-C4 -180°; C2-C1-C13-C14 180°, 3.6

**C(=C/c1ccc2cnccc2c1)/c1ccoc1**

1: C1-C2-C3-C4 135°; C2-C1-C13-C14 -18°, 0.0
2: C1-C2-C3-C4 45°; C2-C1-C13-C14 19°, 0.5
3: C1-C2-C3-C4 46°; C2-C1-C13-C14 -159°, 3.6
4: C1-C2-C3-C4 129°; C2-C1-C13-C14 165°, 5.0

**C(=C\c1ccc2cnnnc2n1)/c1ccon1**

1: C1-C2-C3-C4 0°; C2-C1-C13-C14 0°, 0.0
2: C1-C2-C3-C4 -179°; C2-C1-C13-C14 0°, 1.4
3: C1-C2-C3-C4 -5°; C2-C1-C13-C14 179°, 10.3